Vibrations (computed, isolated molecules, harmonic):

**C=C[C@H](C)N/C=C/CO, C7H13NO**

Harmonic vibrations (cm^-1): 52, 59, 99, 129, 150, 238, 252, 296, 302, 322, 362, 396, 447, 468, 532, 657, 719, 805, 851, 916, 943, 948, 970, 994, 1014, 1036, 1108, 1123, 1162, 1201, 1207, 1246, 1308, 1318, 1334, 1339, 1346, 1380, 1412, 1432, 1461, 1497, 1503, 1518, 1526, 1694, 1715, 3008, 3034, 3047, 3087, 3112, 3133, 3138, 3144, 3158, 3192, 3235, 3612, 3831
Zero-point energy: 5.239 eV
Entropy at 298.15 K (vibrations below 60 cm^-1 counted as 60): 428.4 J/(mol K)
Rotational constants (GHz): 2.705, 0.833, 0.680

**CSc1ccc2nc(OC(C)=O)[nH]c2c1, C10H10N2O2S**

Harmonic vibrations (cm^-1): 36, 48, 52, 82, 105, 114, 192, 200, 245, 278, 294, 302, 360, 381, 404, 431, 510, 552, 563, 600, 617, 647, 712, 712, 749, 757, 766, 823, 843, 844, 934, 953, 964, 976, 993, 1019, 1064, 1072, 1091, 1148, 1190, 1249, 1271, 1310, 1315, 1351, 1356, 1414, 1462, 1477, 1479, 1486, 1487, 1498, 1521, 1586, 1621, 1672, 1807, 3042, 3069, 3129, 3147, 3147, 3182, 3189, 3212, 3214, 3650
Zero-point energy: 5.143 eV
Entropy at 298.15 K (vibrations below 60 cm^-1 counted as 60): 498.3 J/(mol K)
Rotational constants (GHz): 1.510, 0.241, 0.208

**S/C=C\c1ccccn1, C7H7NS**

Harmonic vibrations (cm^-1): 58, 153, 164, 277, 374, 411, 479, 494, 556, 635, 683, 714, 731, 753, 814, 848, 899, 964, 983, 992, 1010, 1014, 1070, 1125, 1168, 1226, 1237, 1288, 1337, 1417, 1462, 1511, 1595, 1637, 1646, 2560, 3164, 3175, 3185, 3190, 3204, 3218
Zero-point energy: 3.312 eV
Entropy at 298.15 K (vibrations below 60 cm^-1 counted as 60): 368.4 J/(mol K)
Rotational constants (GHz): 3.577, 0.848, 0.685

**C=CN[C@H](C(=O)O)c1ccc(OC)cc1, C11H13NO3**

Harmonic vibrations (cm^-1): 30, 44, 55, 78, 100, 140, 159, 175, 228, 259, 293, 311, 328, 375, 423, 447, 494, 504, 527, 546, 585, 628, 651, 667, 697, 704, 736, 807, 817, 827, 838, 880, 936, 966, 978, 994, 1030, 1041, 1079, 1088, 1128, 1181, 1183, 1189, 1207, 1213, 1256, 1284, 1290, 1318, 1335, 1343, 1370, 1402, 1454, 1464, 1480, 1506, 1517, 1518, 1553, 1634, 1663, 1691, 1811, 2967, 3022, 3090, 3159, 3168, 3178, 3187, 3194, 3207, 3221, 3264, 3614, 3774
Zero-point energy: 6.168 eV
Entropy at 298.15 K (vibrations below 60 cm^-1 counted as 60): 503.6 J/(mol K)
Rotational constants (GHz): 0.975, 0.355, 0.307

**C=C[C@H]1CCC(=O)[C@H](F)C1, C8H11FO**

Harmonic vibrations (cm^-1): 70, 77, 128, 164, 236, 275, 312, 345, 414, 443, 495, 501, 626, 679, 736, 764, 822, 883, 942, 948, 960, 991, 1005, 1021, 1048, 1104, 1116, 1143, 1162, 1213, 1266, 1278, 1290, 1314, 1326, 1350, 1357, 1371, 1384, 1394, 1466, 1476, 1480, 1502, 1694, 1786, 3026, 3031, 3050, 3058, 3093, 3097, 3112, 3131, 3132, 3145, 3237
Zero-point energy: 4.802 eV
Entropy at 298.15 K (vibrations below 60 cm^-1 counted as 60): 401.2 J/(mol K)
Rotational constants (GHz): 2.428, 0.889, 0.775

**N#COCc1c(N)nnnc1S(=O)(=O)c1nncs1, C7H5N7O3S2**

Harmonic vibrations (cm^-1): 9, 31, 38, 54, 66, 104, 135, 149, 156, 201, 207, 252, 261, 287, 319, 344, 362, 411, 465, 494, 504, 518, 532, 550, 579, 592, 614, 634, 647, 650, 679, 707, 780, 818, 842, 853, 893, 918, 940, 998, 1050, 1055, 1101, 1119, 1131, 1182, 1203, 1248, 1259, 1310, 1351, 1401, 1403, 1406, 1441, 1443, 1506, 1579, 1589, 1676, 2292, 3080, 3196, 3246, 3550, 3674
Zero-point energy: 3.973 eV
Entropy at 298.15 K (vibrations below 60 cm^-1 counted as 60): 555.9 J/(mol K)
Rotational constants (GHz): 0.643, 0.214, 0.191